Calculated bonds broken and formed (gas phase, 298.15 K, bond dissociation enthalpies in kcal/mol, machine-learned potential, ±0.6 kcal/mol)

N#Cc1cccc(C(=O)CC(F)(F)F)c1 + hydrogen chloride (Cl) -> N#Cc1cccc(C(=O)CCl)c1 + fluoroform (FC(F)F); broken C-C in N#Cc1cccc(C(=O)CC(F)(F)F)c1 90.7, Cl-H in hydrogen chloride (Cl) 103.0; formed C-Cl in N#Cc1cccc(C(=O)CCl)c1 75.0, C-H in fluoroform (FC(F)F) 106.6; ΔH 193.7 - 181.6 = 12.1 kcal/mol